# Calculated conformers (isolated molecules, atoms numbered as in the SMILES, hydrogens last, from a machine-learned potential, ±0.004 eV)

## CS[C@@H]1CCN[C@@H]2[C@@H]1CCSC[C@H]2C

conformer,shape,energy above the lowest (eV)
1,C1-S2-C3-C4 -75°; S2 on C3 axial; C13 on C7 equatorial; C9 on C8 equatorial,0.000
2,C1-S2-C3-C4 -77°,0.012
3,C1-S2-C3-C4 -178°,0.012
4,C1-S2-C3-C4 -75°; S2 on C3 axial; C13 on C7 equatorial; C9 on C8 equatorial,0.039

## CS[C@@H]1CCN[C@H]2[C@@H]1CCSC[C@@H]2C

conformer,shape,energy above the lowest (eV)
1,C1-S2-C3-C4 -171°; S2 on C3 equatorial; C13 on C7 equatorial; C9 on C8 axial,0.000
2,C1-S2-C3-C4 -71°; S2 on C3 equatorial; C13 on C7 equatorial; C9 on C8 axial,0.016
3,C1-S2-C3-C4 -72°; S2 on C3 equatorial; C13 on C7 equatorial; C9 on C8 axial,0.068
4,C1-S2-C3-C4 27°; S2 on C3 equatorial; C13 on C7 equatorial; C9 on C8 axial,0.100

## CS[C@@H]1CCN[C@H]2[C@@H]1CCSC[C@H]2C

conformer,shape,energy above the lowest (eV)
1,C1-S2-C3-C4 -174°; S2 on C3 equatorial; C13 on C7 equatorial; C9 on C8 axial,0.000
2,C1-S2-C3-C4 -74°; S2 on C3 equatorial; C13 on C7 equatorial; C9 on C8 axial,0.031
3,C1-S2-C3-C4 -170°; S2 on C3 equatorial; C13 on C7 equatorial; C9 on C8 axial,0.174

## CS[C@@H]1CCNC[C@@](N)(F)[C@H]1/N=C/c1ccccc1N(C)C

conformer,shape,energy above the lowest (eV)
1,C1-S2-C3-C4 -156°; C7-C8-N9-H34 62°; C8-C11-N12-C13 -103°; N12-C13-C14-C15 24°; C18-C19-N20-C21 16°,0.000
2,C1-S2-C3-C4 -155°; C7-C8-N9-H34 62°; C8-C11-N12-C13 -116°; N12-C13-C14-C15 175°; C18-C19-N20-C21 117°,0.136
3,C1-S2-C3-C4 -52°; C7-C8-N9-H34 54°; C8-C11-N12-C13 -120°; N12-C13-C14-C15 27°; C18-C19-N20-C21 -114°,0.144
4,C1-S2-C3-C4 -75°; C7-C8-N9-H34 57°; C8-C11-N12-C13 -131°; N12-C13-C14-C15 167°; C18-C19-N20-C21 122°,0.214
5,C1-S2-C3-C4 -75°; C7-C8-N9-H34 53°; C8-C11-N12-C13 -131°; N12-C13-C14-C15 18°; C18-C19-N20-C21 100°,0.336

## CS[C@@H]1CCNC[C@@](N)(F)[C@H]1/N=C\c1ccccc1N(C)C

conformer,shape,energy above the lowest (eV)
1,C1-S2-C3-C4 -81°; C7-C8-N9-H34 54°; C8-C11-N12-C13 -119°; N12-C13-C14-C15 45°; C18-C19-N20-C21 -115°,0.000
2,C1-S2-C3-C4 -78°; C7-C8-N9-H34 54°; C8-C11-N12-C13 -111°; N12-C13-C14-C15 111°; C18-C19-N20-C21 -14°,0.067
3,C1-S2-C3-C4 65°; C7-C8-N9-H34 171°; C8-C11-N12-C13 -120°; N12-C13-C14-C15 52°; C18-C19-N20-C21 -113°,0.076
4,C1-S2-C3-C4 -78°; C7-C8-N9-H34 161°; C8-C11-N12-C13 -122°; N12-C13-C14-C15 58°; C18-C19-N20-C21 76°,0.141
5,C1-S2-C3-C4 56°; C7-C8-N9-H34 54°; C8-C11-N12-C13 -122°; N12-C13-C14-C15 65°; C18-C19-N20-C21 1°,0.142

## CS[C@@H]1CCNC[C@](N)(F)[C@@H]1/N=C/c1ccccc1N(C)C

conformer,shape,energy above the lowest (eV)
1,C1-S2-C3-C4 -174°; C7-C8-N9-H34 -57°; C8-C11-N12-C13 125°; N12-C13-C14-C15 21°; C18-C19-N20-C21 18°,0.000
2,C1-S2-C3-C4 40°; C7-C8-N9-H34 -58°; C8-C11-N12-C13 111°; N12-C13-C14-C15 20°; C18-C19-N20-C21 18°,0.024
3,C1-S2-C3-C4 -75°; C7-C8-N9-H34 -170°; C8-C11-N12-C13 117°; N12-C13-C14-C15 24°; C18-C19-N20-C21 17°,0.190
4,C1-S2-C3-C4 -164°; C7-C8-N9-H34 -168°; C8-C11-N12-C13 126°; N12-C13-C14-C15 -20°; C18-C19-N20-C21 111°,0.205